# Bonds broken and formed, computed (isolated molecules, 298.15 K, bond dissociation enthalpies in kcal/mol, ±0.6 kcal/mol)

O=C(OCF)c1cccc(C2CC2)c1 + [H][H] (hydrogen) → O=C(O)c1cccc(C2CC2)c1 + CF (fluoromethane); broken O-C in O=C(OCF)c1cccc(C2CC2)c1 92.4, H-H in [H][H] (hydrogen) 104.1; formed O-H in O=C(O)c1cccc(C2CC2)c1 109.3, C-H in CF (fluoromethane) 101.0; ΔH 196.5 - 210.3 = -13.8 kcal/mol

CCc1cc(N(C(C)NC)S(=O)(=O)c2nnsn2)c(CCO)[nH]1 + O (water) → OCO + CCc1cc(N(C(C)NC)S(=O)(=O)c2nnsn2)c(C)[nH]1; broken C-C in CCc1cc(N(C(C)NC)S(=O)(=O)c2nnsn2)c(CCO)[nH]1 74.1, O-H in O (water) 118.6; formed C-O in OCO 98.7, C-H in CCc1cc(N(C(C)NC)S(=O)(=O)c2nnsn2)c(C)[nH]1 87.6; ΔH 192.7 - 186.3 = 6.4 kcal/mol

O=[N+]([O-])c1ccc(C(F)(F)F)nc1 + [H][H] (hydrogen) → O=[N+]([O-])c1cccnc1 (3-nitropyridine) + FC(F)F (fluoroform); broken C-C in O=[N+]([O-])c1ccc(C(F)(F)F)nc1 103.4, H-H in [H][H] (hydrogen) 104.1; formed C-H in O=[N+]([O-])c1cccnc1 (3-nitropyridine) 108.4, C-H in FC(F)F (fluoroform) 106.6; ΔH 207.5 - 215.0 = -7.5 kcal/mol